Vibrations of C[C@]1(C#C[C@H]2CC[C@H](CNN)[C@H]2CS(N)(=O)=O)C[C@@H]1C(F)F, C14H23F2N3O2S, calculated (isolated molecules, harmonic):

Frequencies (harmonic, cm-1): 8, 17, 22, 39, 54, 67, 71, 87, 104, 110, 131, 152, 163, 185, 202, 220, 226, 235, 255, 264, 289, 310, 323, 330, 349, 377, 408, 438, 460, 469, 493, 515, 521, 528, 543, 547, 579, 591, 644, 653, 737, 752, 780, 791, 803, 823, 855, 857, 903, 910, 923, 927, 938, 951, 975, 984, 999, 1004, 1048, 1057, 1073, 1076, 1088, 1092, 1099, 1101, 1117, 1118, 1138, 1147, 1166, 1176, 1197, 1199, 1209, 1220, 1252, 1270, 1276, 1299, 1306, 1320, 1323, 1325, 1337, 1355, 1365, 1383, 1386, 1388, 1402, 1413, 1417, 1427, 1444, 1447, 1486, 1495, 1498, 1503, 1505, 1512, 1515, 1594, 1693, 2301, 2962, 3034, 3038, 3043, 3052, 3059, 3059, 3062, 3080, 3097, 3113, 3119, 3119, 3123, 3152, 3159, 3175, 3250, 3447, 3536, 3537, 3565, 3647
Zero-point energy: 235.7 kcal/mol
Entropy at 298.15 K (vibrations below 60 cm^-1 counted as 60): 677.0 J/(mol K)
Rotational constants (GHz): 0.343, 0.135, 0.120